**Bonds broken and formed (calculated, isolated molecules, 298.15 K, bond dissociation enthalpies in kcal/mol, ±0.6 kcal/mol)**

CC(C)(C)COC(=O)C(N)Br + C → CCOC(=O)C(N)Br + CC(C)C
Broken: C-C in CC(C)(C)COC(=O)C(N)Br 88.9, C-H in C 104.7
Formed: C-C in CCOC(=O)C(N)Br 91.2, C-H in CC(C)C 96.8
ΔH = 193.6 - 188.0 = 5.6 kcal/mol

CC(C)(C)COC(=O)C(N)CO + N → NCOC(=O)C(N)CO + CC(C)C
Broken: C-C in CC(C)(C)COC(=O)C(N)CO 88.4, N-H in N 107.2
Formed: C-N in NCOC(=O)C(N)CO 91.0, C-H in CC(C)C 96.8
ΔH = 195.6 - 187.8 = 7.8 kcal/mol

CC(C)(C)COC(=O)C(N)Cc1ccccc1 + S → CS + CC(C)COC(=O)C(N)Cc1ccccc1
Broken: C-C in CC(C)(C)COC(=O)C(N)Cc1ccccc1 88.0, S-H in S 90.9
Formed: C-S in CS 74.4, C-H in CC(C)COC(=O)C(N)Cc1ccccc1 97.4
ΔH = 178.9 - 171.8 = 7.1 kcal/mol

CC(C)(C)COC(=O)C(N)Cl + S → CS + CC(C)COC(=O)C(N)Cl
Broken: C-C in CC(C)(C)COC(=O)C(N)Cl 87.3, S-H in S 90.9
Formed: C-S in CS 74.4, C-H in CC(C)COC(=O)C(N)Cl 96.5
ΔH = 178.2 - 170.9 = 7.3 kcal/mol

CC(C)(C)COC(=O)C(N)N + ClCl → CCl + CC(C)(Cl)COC(=O)C(N)N
Broken: C-C in CC(C)(C)COC(=O)C(N)N 87.6, Cl-Cl in ClCl 57.8
Formed: C-Cl in CCl 83.6, C-Cl in CC(C)(Cl)COC(=O)C(N)N 84.1
ΔH = 145.4 - 167.7 = -22.3 kcal/mol